**Conformers (calculated, gas phase, atoms numbered as in the SMILES, hydrogens last, ±0.1 kcal/mol)**

COc1ncnc(OC)c1C(C)=O

conformer	shape	ΔE (kcal/mol)
1	C1-O2-C3-N4 1°; N6-C7-O8-C9 -3°; C7-C10-C11-C12 116°	0.00
2	C1-O2-C3-N4 -1°; N6-C7-O8-C9 0°; C7-C10-C11-C12 -47°	0.31

C=C/C=N\OC(=O)CCC(C)=O

conformer	shape	ΔE (kcal/mol)
1	C1-C2-C3-N4 -180°; C3-N4-O5-C6 177°; N4-O5-C6-O7 177°; O5-C6-C8-C9 -176°; C6-C8-C9-C10 67°	0.00
2	C1-C2-C3-N4 -179°; C3-N4-O5-C6 -169°; N4-O5-C6-O7 6°; O5-C6-C8-C9 -169°; C6-C8-C9-C10 68°	0.61
3	C1-C2-C3-N4 180°; C3-N4-O5-C6 -169°; N4-O5-C6-O7 5°; O5-C6-C8-C9 -167°; C6-C8-C9-C10 66°	0.61
4	C1-C2-C3-N4 179°; C3-N4-O5-C6 -176°; N4-O5-C6-O7 2°; O5-C6-C8-C9 -176°; C6-C8-C9-C10 67°	0.62
5	C1-C2-C3-N4 180°; C3-N4-O5-C6 -179°; N4-O5-C6-O7 0°; O5-C6-C8-C9 179°; C6-C8-C9-C10 180°	1.44

CC(C)c1cc(CN)nc([N+](=O)[O-])c1

conformer	shape	ΔE (kcal/mol)
1	C1-C2-C4-C5 -123°; C5-C6-C7-N8 -143°; C6-C7-N8-H25 64°; N9-C10-N11-O12 179°	0.00
2	C1-C2-C4-C5 63°; C5-C6-C7-N8 -135°; C6-C7-N8-H25 62°; N9-C10-N11-O12 176°	0.11
3	C1-C2-C4-C5 -117°; C5-C6-C7-N8 132°; C6-C7-N8-H25 53°; N9-C10-N11-O12 -1°	0.46

C=C[C@@]1(N)[C@@H](C#N)CCC[C@H]1S(C)(=O)=O

conformer	shape	ΔE (kcal/mol)
1	C1-C2-C3-N4 4°; C2-C3-N4-H19 55°; C10-C11-S12-C13 49°; C2 on C3 axial; N4 on C3 equatorial; C6 on C5 equatorial; S12 on C11 equatorial; hydrogen bond N4-H···O14 2.04 Å	0.00
2	C1-C2-C3-N4 -5°; C2-C3-N4-H19 -59°; C10-C11-S12-C13 -78°; C2 on C3 axial; N4 on C3 equatorial; C6 on C5 equatorial; S12 on C11 equatorial; hydrogen bond N4-H···O15 2.07 Å	0.36
3	C1-C2-C3-N4 -113°; C2-C3-N4-H19 58°; C10-C11-S12-C13 -81°; C2 on C3 axial; N4 on C3 equatorial; C6 on C5 equatorial; S12 on C11 equatorial; hydrogen bond N4-H···O15 2.05 Å	1.47
4	C1-C2-C3-N4 117°; C2-C3-N4-H19 -59°; C10-C11-S12-C13 -92°; C2 on C3 axial; N4 on C3 equatorial; C6 on C5 equatorial; S12 on C11 equatorial; hydrogen bond N4-H···O15 2.08 Å	1.55
5	C1-C2-C3-N4 -11°; C2-C3-N4-H19 -71°; C10-C11-S12-C13 54°; C2 on C3 axial; N4 on C3 equatorial; C6 on C5 equatorial; S12 on C11 equatorial; hydrogen bond N4-H···O14 2.08 Å	1.90

CNC[Si@](C)(c1nnc(NP(C)C)s1)[C@@H](S)C(F)F

conformer	shape	ΔE (kcal/mol)
1	C1-N2-C3-Si4 -175°; N2-C3-Si4-C5 -168°; C3-Si4-C6-N7 -23°; N8-C9-N10-P11 174°; C9-N10-P11-C12 139°	0.00
2	C1-N2-C3-Si4 170°; N2-C3-Si4-C5 -76°; C3-Si4-C6-N7 -57°; N8-C9-N10-P11 -175°; C9-N10-P11-C12 123°	0.09
3	C1-N2-C3-Si4 -176°; N2-C3-Si4-C5 -173°; C3-Si4-C6-N7 -110°; N8-C9-N10-P11 -4°; C9-N10-P11-C12 -49°	2.53
4	C1-N2-C3-Si4 -74°; N2-C3-Si4-C5 -160°; C3-Si4-C6-N7 -84°; N8-C9-N10-P11 -179°; C9-N10-P11-C12 130°	2.59
5	C1-N2-C3-Si4 170°; N2-C3-Si4-C5 164°; C3-Si4-C6-N7 16°; N8-C9-N10-P11 -172°; C9-N10-P11-C12 115°; hydrogen bond N2-H···N7 2.27 Å	2.74

OC[C@H]1C[C@H]1/C=C\c1ccccc1

conformer	shape	ΔE (kcal/mol)
1	H14-O1-C2-C3 65°; O1-C2-C3-C4 -144°; C4-C5-C6-C7 -176°; C6-C7-C8-C9 -33°	0.00
2	H14-O1-C2-C3 64°; O1-C2-C3-C4 -144°; C4-C5-C6-C7 -172°; C6-C7-C8-C9 146°	0.01
3	H14-O1-C2-C3 -52°; O1-C2-C3-C4 86°; C4-C5-C6-C7 -168°; C6-C7-C8-C9 -36°	1.60
4	H14-O1-C2-C3 -180°; O1-C2-C3-C4 -155°; C4-C5-C6-C7 -173°; C6-C7-C8-C9 -40°	1.74
5	H14-O1-C2-C3 -70°; O1-C2-C3-C4 -26°; C4-C5-C6-C7 136°; C6-C7-C8-C9 28°	2.20